**Interaction energies (computed, gas phase, molecules kept rigid in the shapes that they have in contact, zero with the same shapes far apart, ±0.004 eV)**

**C=C=CCO and CBr, H···Br**

distance (Å): interaction energy (eV)
- 2.19: -0.092
- 2.39: -0.172
- 2.59: -0.190
- 2.79: -0.179
- 2.99: -0.157
- 3.29: -0.121
- 3.59: -0.089
- 4.09: -0.053
- 4.59: -0.031
- 5.59: -0.011
- 6.59: -0.004
- 8.59: -0.001

**C=C(Br)[C@@H]1CO1 and CC=O, Br···C**

- 3.16: -0.124
- 3.36: -0.177
- 3.56: -0.189
- 3.76: -0.181
- 3.96: -0.164
- 4.26: -0.133
- 4.56: -0.104
- 5.06: -0.068
- 5.56: -0.043
- 6.56: -0.019
- 7.56: -0.010
- 9.56: -0.003

**C1CCC1 and ClC(Cl)Cl, C···Cl**

- 3.42: -0.061
- 3.62: -0.111
- 3.82: -0.123
- 4.02: -0.116
- 4.22: -0.102
- 4.52: -0.078
- 4.82: -0.058
- 5.32: -0.034
- 5.82: -0.020
- 6.82: -0.008
- 7.82: -0.003
- 9.82: -0.001

**CC(=O)[C@@H](O)S and C, C···C**

- 3.10: -0.031
- 3.30: -0.075
- 3.50: -0.084
- 3.70: -0.079
- 3.90: -0.067
- 4.20: -0.050
- 4.50: -0.035
- 5.00: -0.020
- 5.50: -0.011
- 6.50: -0.004
- 7.50: -0.002
- 9.50: -0.001